Proton affinities, calculated (isolated molecules, 298.15 K, from a machine-learned potential, ±2 kJ/mol):

CC(=O)NC(C)(C)C[N+](=O)[O-]:

ion formed	atom	proton affinity (kJ/mol)
CC(=[OH+])NC(C)(C)C[N+](=O)[O-]	O	887.2

CC(=O)NCC(C)(C)Br:

ion formed	atom	proton affinity (kJ/mol)
CC(=[OH+])NCC(C)(C)Br	O	895.1

CC(=O)NCC(C)(C)C#N:

ion formed	atom	proton affinity (kJ/mol)
CC(=[OH+])NCC(C)(C)C#N	O	882.6

CC(=O)NCC(C)(C)C(=O)O:

ion formed	atom	proton affinity (kJ/mol)
CC(=[OH+])NCC(C)(C)C(=O)O	O	916.3

CC(=O)NCC(C)(C)C(C)(C)C:

ion formed	atom	proton affinity (kJ/mol)
CC(=[OH+])NCC(C)(C)C(C)(C)C	O	913.1

CC(=O)NCC(C)(C)C(N)=O:

ion formed	atom	proton affinity (kJ/mol)
CC(=[OH+])NCC(C)(C)C(N)=O	O	953.7
CC(=O)NCC(C)(C)C(N)=[OH+]	O	953.5